A distorted molecule: calculated positions (Å), displacements from the relaxed shape (Å), forces (kJ/mol/Å, ±0.9) and work on the way back, half of force times distance (kJ/mol); atoms in the order of the SMILES, hydrogens last

**C=C(CO/C=C\CC#N)CC(C)=O**

atom x y z dx dy dz Fx Fy Fz work
C1 -1.746 1.800 -1.686 0.011 0.159 0.118 -193.9 -123.6 -303.3 28.8
C2 -1.207 0.989 -0.796 -0.023 -0.051 -0.034 383.1 462.0 127.3 18.4
C3 -1.805 0.006 0.005 0.077 0.088 0.055 -459.6 -504.2 -137.6 43.7
O4 -0.888 -1.116 0.122 0.128 0.092 -0.024 0.4 -180.1 -14.6 8.1
C5 -0.754 -2.014 -0.957 -0.099 -0.164 0.031 -74.4 449.8 -267.6 37.3
C6 0.216 -2.894 -1.040 -0.112 -0.144 -0.071 -16.8 -87.9 -134.4 -12.0
C7 0.857 -3.084 0.179 -0.230 -0.035 -0.120 584.5 0.2 331.4 87.1
C8 1.942 -2.085 0.696 -0.002 -0.160 0.003 684.6 925.3 151.8 74.5
N9 2.833 -1.077 1.057 0.228 -0.054 0.071 -749.8 -860.7 -293.5 72.7
C10 0.225 1.507 -0.259 0.061 0.068 -0.016 -267.3 -201.7 -35.7 14.7
C11 0.204 2.016 1.103 0.044 0.062 -0.084 -646.1 129.5 216.9 19.3
C12 1.491 2.356 1.717 -0.022 0.087 -0.047 -321.1 -548.2 592.3 34.2
O13 -0.994 2.139 1.630 -0.129 0.039 -0.185 496.4 -9.8 -79.4 24.9
H14 -2.751 1.309 -2.030 -0.028 -0.014 0.145 144.3 177.4 7.7 2.7
H15 -1.171 2.569 -2.351 0.114 0.092 -0.049 -131.6 -138.9 159.7 17.8
H16 -2.896 -0.452 -0.501 -0.125 -0.059 0.104 277.0 118.1 65.4 17.4
H17 -2.236 0.185 0.973 -0.069 -0.042 0.021 89.6 68.1 51.6 4.0
H18 -1.013 -1.544 -1.950 0.192 0.057 -0.062 -88.8 -65.7 110.6 13.8
H19 0.607 -3.475 -1.923 0.016 -0.214 -0.043 -109.7 102.5 86.3 13.7
H20 1.585 -3.868 0.226 -0.129 0.061 0.046 -28.9 -150.2 -21.7 3.2
H21 0.427 -3.036 1.120 0.028 0.201 -0.004 -236.9 -71.0 129.8 10.7
H22 0.700 0.579 0.001 -0.160 -0.017 0.279 170.5 -46.8 -136.0 32.2
H23 0.512 2.267 -0.949 -0.085 0.050 -0.075 132.1 -14.3 -59.8 3.7
H24 2.110 1.449 1.815 -0.013 0.084 0.045 -23.6 11.7 -32.8 0.1
H25 1.945 2.955 1.171 -0.079 -0.043 0.036 413.2 540.2 -476.0 36.5
H26 1.401 2.718 2.747 -0.001 0.057 -0.023 -27.3 18.2 -38.5 -1.0

Sum of the work: 606.5 kJ/mol. Energy above the relaxed shape: 656.3 kJ/mol